# Bonds broken and formed, computed (isolated molecules, 298.15 K, bond dissociation enthalpies in kcal/mol, from a machine-learned potential, ±0.5 kcal/mol)

C#CCc1ncccn1 + OO → Oc1ncccn1 + C#CCO: ΔH -59.6 kcal/mol
  broken: C-C in C#CCc1ncccn1 88.9, O-O in OO 50.1
  formed: C-O in Oc1ncccn1 118.0, C-O in C#CCO 80.6